## Computed isomers (isolated molecules, 298.15 K)

### C9H14 (±0.8 kJ/mol)

| isomer | relative enthalpy (kJ/mol) |
| --- | --- |
| C#C[C@@H]1CCC[C@H](C)C1 | 0 |
| C#C[C@@H]1CCC[C@@H](C)C1 | 8 |

### C8H12O (±0.8 kJ/mol)

| isomer | relative enthalpy (kJ/mol) |
| --- | --- |
| C/C(=C\[C@@H]1CO1)C1CC1 | 0 |
| C/C(=C/[C@@H]1CO1)C1CC1 | 2 |

### C13H21N3O (±3 kJ/mol)

| isomer | relative enthalpy (kJ/mol) |
| --- | --- |
| CNc1ccc(NC)c([C@@](N)(C=O)C(C)C)c1 | 0 |
| CN(C)C1(OCc2ccnnc2)CCCCC1 | 111 |

### C9H13ClN4O3S (±1.2 kJ/mol)

| isomer | relative enthalpy (kJ/mol) |
| --- | --- |
| N#CN1CS[C@@H](CC(N)=O)[C@](O)(/C=N/O)[C@H](Cl)C1 | 0 |
| N#CN1CS[C@@H](CC(N)=O)[C@@](O)(/C=N/O)[C@@H](Cl)C1 | 11 |
| N#CN1CS[C@@H](CC(N)=O)[C@@](O)(/C=N\O)[C@H](Cl)C1 | 15 |
| N#CN1CS[C@@H](CC(N)=O)[C@@](O)(/C=N\O)[C@@H](Cl)C1 | 18 |